Deprotonation enthalpies of CC(=O)CCC(O)C#N, calculated (gas phase, 298.15 K, from a machine-learned potential, ±0.02 eV)

ion formed: atom; deprotonation enthalpy (eV)
CC(=O)[CH-]CC(O)C#N: C; 14.870
[CH2-]C(=O)CCC(O)C#N: C; 14.968
CC(=O)CCC([O-])C#N: O; 15.271
CC(=O)CC[C-](O)C#N: C; 16.118